Calculated geometry and vibrations (gas phase, Å, at the energy minimum)

N#C[C@]1(C[N+](=O)[O-])CC[C@]2(CCO)CC[C@H](S)[C@H](Br)[C@]2(CO)[C@@H]1Cl, C15H22BrClN2O4S

46
N#C[C@]1(C[N+](=O)[O-])CC[C@]2(CCO)CC[C@H](S)[C@H](Br)[C@]2(CO)[C@@H]1Cl C15H22BrClN2O4S
N -2.0463 -3.6334 -1.3072
C -1.2632 -2.9430 -0.8089
C -0.2550 -2.2620 0.0239
C 0.5371 -3.4824 0.5765
N 1.4366 -3.1096 1.7072
O 1.0652 -3.3899 2.8352
O 2.4819 -2.5311 1.4363
C -0.9714 -1.5296 1.1750
C -1.4465 -0.1426 0.7796
C -0.2843 0.7655 0.3495
C 0.7576 0.8477 1.4943
C 0.1971 1.1770 2.8670
O 1.3231 1.4147 3.6998
C -0.8177 2.1969 0.1174
C -1.5736 2.4281 -1.1847
C -0.7122 2.0029 -2.3592
S -1.3529 2.5142 -3.9731
C -0.3698 0.5185 -2.2662
Br -1.9885 -0.5364 -2.5871
C 0.3950 0.1906 -0.9556
C 1.7694 0.9107 -1.1131
O 2.2533 0.8025 -2.4402
C 0.7203 -1.3256 -0.7482
Cl 1.2088 -2.1413 -2.2654
H -0.1523 -4.2159 0.9788
H 1.1626 -3.9093 -0.2023
H -1.8055 -2.1472 1.5079
H -0.2880 -1.4519 2.0194
H -1.9458 0.3114 1.6377
H -2.1908 -0.2116 -0.0107
H 1.3348 -0.0733 1.5932
H 1.4802 1.6329 1.2724
H -0.4413 2.0632 2.8261
H -0.3979 0.3497 3.2617
H 1.0211 1.5107 4.6040
H -1.4638 2.4562 0.9575
H 0.0195 2.8992 0.1541
H -2.5109 1.8687 -1.2061
H -1.8272 3.4832 -1.2777
H 0.2386 2.5414 -2.3178
H -2.5023 1.8327 -3.9048
H 0.2543 0.2297 -3.1021
H 1.6537 1.9633 -0.8479
H 2.4792 0.4707 -0.4115
H 3.1918 0.9952 -2.4342
H 1.6261 -1.3416 -0.1508

Vibrational wavenumbers, cm⁻¹: 32, 48, 59, 67, 74, 92, 103, 111, 114, 129, 140, 149, 156, 162, 168, 190, 205, 207, 228, 246, 251, 254, 262, 280, 303, 304, 320, 339, 362, 379, 396, 426, 432, 470, 480, 484, 508, 522, 548, 574, 606, 624, 696, 705, 724, 737, 772, 774, 799, 810, 832, 888, 906, 925, 931, 943, 959, 965, 986, 1002, 1019, 1030, 1041, 1055, 1064, 1076, 1079, 1105, 1111, 1120, 1148, 1154, 1162, 1168, 1193, 1220, 1243, 1247, 1256, 1271, 1272, 1277, 1295, 1302, 1310, 1321, 1326, 1328, 1341, 1350, 1365, 1369, 1383, 1390, 1391, 1406, 1408, 1432, 1456, 1462, 1476, 1490, 1495, 1502, 1506, 1518, 1536, 1540, 1606, 2279, 2703, 3016, 3025, 3034, 3046, 3050, 3055, 3055, 3057, 3068, 3078, 3082, 3102, 3104, 3110, 3111, 3126, 3134, 3171, 3188, 3857, 3860
Zero-point energy: 969 kJ/mol
Entropy at 298.15 K (vibrations below 60 cm^-1 counted as 60): 701.5 J/(mol K)
Rotational constants (GHz): 0.252, 0.161, 0.131

N#C[C@]1(C[N+](=O)[O-])CC[C@@]2(CCO)CC[C@H](S)[C@H](Br)[C@]2(CO)[C@@H]1Cl, C15H22BrClN2O4S

46
N#C[C@]1(C[N+](=O)[O-])CC[C@@]2(CCO)CC[C@H](S)[C@H](Br)[C@]2(CO)[C@@H]1Cl C15H22BrClN2O4S
N -0.2330 2.2075 3.1919
C 0.3518 1.5008 2.4875
C 1.2377 0.6843 1.6372
C 2.4878 0.5614 2.5539
N 3.6492 -0.0516 1.8455
O 3.6398 -1.2669 1.6887
O 4.5268 0.6975 1.4503
C 1.5849 1.4942 0.3617
C 0.6296 1.3447 -0.8385
C -0.5708 0.4021 -0.6516
C -1.6894 1.0351 0.2179
C -1.9643 2.5177 -0.0206
O -0.9878 3.4041 0.5066
C -1.1849 0.1546 -2.0496
C -2.1366 -1.0399 -2.1352
C -1.4868 -2.3038 -1.5872
S -2.4433 -3.8111 -1.8785
C -1.0444 -2.1051 -0.1332
Br -2.6862 -1.9834 0.9621
C -0.0270 -0.9308 -0.0440
C 1.2616 -1.4408 -0.7918
O 1.2061 -1.4390 -2.2084
C 0.6432 -0.7363 1.3685
Cl -0.2357 -1.2565 2.8364
H 2.2646 -0.0750 3.4060
H 2.8185 1.5456 2.8674
H 1.6441 2.5402 0.6583
H 2.5892 1.2105 0.0503
H 1.2045 0.9671 -1.6826
H 0.2672 2.3287 -1.1215
H -2.6200 0.5155 -0.0026
H -1.5351 0.8725 1.2832
H -2.0123 2.7347 -1.0876
H -2.9468 2.7530 0.3963
H -1.0305 3.3587 1.4652
H -0.3882 0.0149 -2.7746
H -1.7225 1.0586 -2.3436
H -2.4118 -1.2083 -3.1756
H -3.0638 -0.8538 -1.5900
H -0.5832 -2.4980 -2.1632
H -3.5256 -3.4624 -1.1739
H -0.5846 -3.0117 0.2549
H 2.1025 -0.8222 -0.4784
H 1.4562 -2.4533 -0.4214
H 2.0612 -1.7373 -2.5262
H 1.4882 -1.4172 1.3900

Vibrational wavenumbers, cm⁻¹: 20, 46, 67, 84, 96, 105, 120, 137, 147, 149, 156, 167, 170, 178, 202, 207, 217, 228, 230, 244, 253, 264, 289, 298, 319, 326, 333, 355, 382, 388, 403, 434, 454, 474, 483, 499, 512, 539, 546, 581, 614, 643, 669, 705, 720, 750, 754, 779, 789, 819, 842, 862, 890, 905, 917, 940, 950, 952, 960, 972, 1002, 1026, 1029, 1034, 1066, 1075, 1090, 1109, 1111, 1123, 1127, 1134, 1160, 1167, 1188, 1217, 1230, 1245, 1256, 1265, 1278, 1298, 1303, 1314, 1317, 1333, 1336, 1357, 1363, 1372, 1380, 1382, 1386, 1394, 1405, 1405, 1409, 1429, 1437, 1472, 1476, 1491, 1495, 1498, 1506, 1513, 1517, 1528, 1607, 2283, 2705, 3007, 3028, 3048, 3055, 3067, 3078, 3081, 3084, 3092, 3094, 3099, 3105, 3107, 3111, 3121, 3124, 3133, 3137, 3184, 3815, 3835
Zero-point energy: 972 kJ/mol
Entropy at 298.15 K (vibrations below 60 cm^-1 counted as 60): 679.1 J/(mol K)
Rotational constants (GHz): 0.260, 0.146, 0.139

N#C[C@]1(C[N+](=O)[O-])CC[C@@]2(CCO)CC[C@H](S)[C@H](Br)[C@@]2(CO)[C@H]1Cl, C15H22BrClN2O4S

46
N#C[C@]1(C[N+](=O)[O-])CC[C@@]2(CCO)CC[C@H](S)[C@H](Br)[C@@]2(CO)[C@H]1Cl C15H22BrClN2O4S
N -1.8349 -2.2561 2.8136
C -1.0101 -2.1651 2.0083
C 0.1398 -2.0679 1.0907
C 0.8301 -3.4369 1.1254
N 0.0995 -4.5437 0.4310
O 0.7579 -5.5401 0.1894
O -1.0847 -4.3922 0.1831
C 1.1395 -1.0577 1.6714
C 0.5369 0.3322 1.7259
C 0.1562 0.9235 0.3548
C -0.6279 2.2382 0.6268
C 0.1742 3.4718 1.0022
O 0.9046 3.2486 2.2043
C 1.4367 1.2535 -0.4256
C 1.1486 1.8186 -1.8118
C 0.4739 0.7410 -2.6365
S 0.1821 1.2098 -4.3768
C -0.8112 0.2264 -1.9887
Br -2.2620 1.5129 -2.4523
C -0.7369 -0.0925 -0.4542
C -2.1845 -0.0985 0.1149
O -3.0231 -1.0191 -0.5554
C -0.2995 -1.5999 -0.3268
Cl 1.0122 -2.1267 -1.4556
H 0.9276 -3.7664 2.1583
H 1.8110 -3.4019 0.6680
H 2.0336 -1.0793 1.0460
H 1.4335 -1.3772 2.6723
H -0.3446 0.3063 2.3713
H 1.2346 1.0167 2.2022
H -1.3475 2.0594 1.4276
H -1.2041 2.5239 -0.2524
H 0.8530 3.7576 0.1952
H -0.5351 4.2918 1.1412
H 1.2964 4.0801 2.4757
H 2.0300 1.9512 0.1665
H 2.0457 0.3547 -0.5437
H 2.0752 2.1131 -2.3046
H 0.5153 2.7068 -1.7688
H 1.1442 -0.1098 -2.6857
H 1.4172 0.8843 -4.7784
H -1.1532 -0.6615 -2.5145
H -2.5971 0.9019 0.0514
H -2.1778 -0.3821 1.1617
H -3.4234 -0.5601 -1.2989
H -1.1518 -2.1898 -0.6484

Vibrational wavenumbers, cm⁻¹: 39, 51, 58, 76, 78, 85, 106, 111, 125, 140, 152, 153, 173, 182, 197, 214, 223, 230, 242, 254, 262, 279, 300, 311, 330, 334, 348, 372, 375, 388, 402, 413, 441, 455, 462, 501, 516, 549, 562, 574, 587, 616, 664, 685, 690, 730, 764, 788, 797, 816, 859, 879, 896, 912, 926, 933, 935, 952, 957, 1007, 1009, 1030, 1043, 1049, 1053, 1072, 1099, 1104, 1112, 1118, 1135, 1150, 1162, 1173, 1194, 1213, 1230, 1242, 1252, 1255, 1266, 1280, 1281, 1299, 1310, 1318, 1343, 1347, 1352, 1353, 1368, 1382, 1384, 1391, 1401, 1403, 1409, 1409, 1418, 1462, 1468, 1487, 1494, 1504, 1504, 1506, 1529, 1538, 1621, 2286, 2692, 3019, 3043, 3043, 3047, 3051, 3051, 3062, 3089, 3095, 3097, 3099, 3110, 3115, 3123, 3127, 3143, 3146, 3173, 3184, 3805, 3851
Zero-point energy: 972 kJ/mol
Entropy at 298.15 K (vibrations below 60 cm^-1 counted as 60): 688.1 J/(mol K)
Rotational constants (GHz): 0.246, 0.144, 0.125